Conformers, calculated (gas phase, atoms numbered as in the SMILES, hydrogens last, ±0.1 kcal/mol)

**N[C@@H]1CC[C@H](Br)C1**

conformer: shape | ΔE (kcal/mol)
- 1: H8-N1-C2-C3 -63° | 0.00
- 2: H8-N1-C2-C3 178° | 0.23

**C[Si](C)(C)[C@@]1(Cl)C[C@@H]1NS(=O)(=O)[C@@H]1CC[C@H](N)C[C@@H]1C(F)F**

- 1: C1-Si2-C5-Cl6 -56°; C7-C8-N9-S10 164°; C8-N9-S10-O11 -40°; N9-S10-C13-C14 176°; C15-C16-N17-H42 66°; S10 on C13 equatorial; N17 on C16 axial; C20 on C19 axial | 0.00
- 2: C1-Si2-C5-Cl6 -57°; C7-C8-N9-S10 103°; C8-N9-S10-O11 27°; N9-S10-C13-C14 -68°; C15-C16-N17-H42 59°; S10 on C13 axial; N17 on C16 equatorial; C20 on C19 equatorial | 0.72
- 3: C1-Si2-C5-Cl6 57°; C7-C8-N9-S10 -158°; C8-N9-S10-O11 6°; N9-S10-C13-C14 -125°; C15-C16-N17-H42 -59°; S10 on C13 axial; N17 on C16 equatorial; C20 on C19 equatorial | 0.94
- 4: C1-Si2-C5-Cl6 177°; C7-C8-N9-S10 -161°; C8-N9-S10-O11 10°; N9-S10-C13-C14 -159°; C15-C16-N17-H42 -180°; S10 on C13 axial; N17 on C16 equatorial; C20 on C19 equatorial | 1.51
- 5: C1-Si2-C5-Cl6 -61°; C7-C8-N9-S10 170°; C8-N9-S10-O11 -13°; N9-S10-C13-C14 -70°; C15-C16-N17-H42 66°; S10 on C13 equatorial; N17 on C16 axial; C20 on C19 axial | 1.86

**C[Si](C)(C)[C@@]1(Cl)C[C@@H]1NS(=O)(=O)[C@@H]1CC[C@H](N)C[C@H]1C(F)F**

- 1: C1-Si2-C5-Cl6 58°; C7-C8-N9-S10 109°; C8-N9-S10-O11 19°; N9-S10-C13-C14 76°; C15-C16-N17-H42 64°; S10 on C13 equatorial; N17 on C16 axial; C20 on C19 equatorial | 0.00
- 2: C1-Si2-C5-Cl6 180°; C7-C8-N9-S10 -170°; C8-N9-S10-O11 -5°; N9-S10-C13-C14 -169°; C15-C16-N17-H42 180°; S10 on C13 axial; N17 on C16 equatorial; C20 on C19 axial | 1.01
- 3: C1-Si2-C5-Cl6 -60°; C7-C8-N9-S10 175°; C8-N9-S10-O11 -40°; N9-S10-C13-C14 -164°; C15-C16-N17-H42 -60°; S10 on C13 axial; N17 on C16 equatorial; C20 on C19 axial | 1.42
- 4: C1-Si2-C5-Cl6 59°; C7-C8-N9-S10 121°; C8-N9-S10-O11 145°; N9-S10-C13-C14 -168°; C15-C16-N17-H42 60°; S10 on C13 axial; N17 on C16 equatorial; C20 on C19 axial | 2.48
- 5: C1-Si2-C5-Cl6 -65°; C7-C8-N9-S10 -168°; C8-N9-S10-O11 7°; N9-S10-C13-C14 63°; C15-C16-N17-H42 53° | 3.63

**C[Si](C)(C)[C@@]1(Cl)C[C@@H]1NS(=O)(=O)[C@H]1CC[C@@H](N)C[C@H]1C(F)F**

- 1: C1-Si2-C5-Cl6 51°; C7-C8-N9-S10 -178°; C8-N9-S10-O11 -52°; N9-S10-C13-C14 86°; C15-C16-N17-H42 -58°; S10 on C13 axial; N17 on C16 equatorial; C20 on C19 equatorial | 0.00
- 2: C1-Si2-C5-Cl6 -61°; C7-C8-N9-S10 74°; C8-N9-S10-O11 128°; N9-S10-C13-C14 165°; C15-C16-N17-H42 61°; S10 on C13 axial; N17 on C16 equatorial; C20 on C19 equatorial | 3.42
- 3: C1-Si2-C5-Cl6 59°; C7-C8-N9-S10 -161°; C8-N9-S10-O11 130°; N9-S10-C13-C14 165°; C15-C16-N17-H42 61°; S10 on C13 axial; N17 on C16 equatorial; C20 on C19 equatorial | 3.90
- 4: C1-Si2-C5-Cl6 54°; C7-C8-N9-S10 -164°; C8-N9-S10-O11 137°; N9-S10-C13-C14 -67°; C15-C16-N17-H42 -180°; S10 on C13 axial; N17 on C16 equatorial; C20 on C19 equatorial | 4.46
- 5: C1-Si2-C5-Cl6 -65°; C7-C8-N9-S10 -164°; C8-N9-S10-O11 2°; N9-S10-C13-C14 64°; C15-C16-N17-H42 71°; S10 on C13 equatorial; N17 on C16 axial; C20 on C19 axial | 5.28

**C[Si](C)(C)[C@@]1(Cl)C[C@@H]1NS(=O)(=O)[C@H]1CC[C@H](N)C[C@@H]1C(F)F**

- 1: C1-Si2-C5-Cl6 -67°; C7-C8-N9-S10 -168°; C8-N9-S10-O11 138°; N9-S10-C13-C14 54°; C15-C16-N17-H42 -179°; S10 on C13 equatorial; N17 on C16 equatorial; C20 on C19 equatorial | 0.00
- 2: C1-Si2-C5-Cl6 54°; C7-C8-N9-S10 -158°; C8-N9-S10-O11 141°; N9-S10-C13-C14 -68°; C15-C16-N17-H42 56°; S10 on C13 equatorial; N17 on C16 equatorial; C20 on C19 equatorial | 0.94
- 3: C1-Si2-C5-Cl6 51°; C7-C8-N9-S10 -179°; C8-N9-S10-O11 -47°; N9-S10-C13-C14 73°; C15-C16-N17-H42 69° | 1.07
- 4: C1-Si2-C5-Cl6 -59°; C7-C8-N9-S10 97°; C8-N9-S10-O11 25°; N9-S10-C13-C14 167°; C15-C16-N17-H42 -55°; S10 on C13 axial; N17 on C16 axial; C20 on C19 axial | 2.10
- 5: C1-Si2-C5-Cl6 177°; C7-C8-N9-S10 -170°; C8-N9-S10-O11 66°; N9-S10-C13-C14 142°; C15-C16-N17-H42 57°; S10 on C13 equatorial; N17 on C16 equatorial; C20 on C19 equatorial | 2.94